## Computed reaction enthalpies from bond strengths (isolated molecules, 298.15 K, bond dissociation enthalpies in kcal/mol, ±0.5 kcal/mol)

[N-]=[N+]=CC=CC(F)(F)F + BrBr → [N-]=[N+]=CBr + FC(F)(F)C=CBr: ΔH 11.0 kcal/mol
  broken: C-C in [N-]=[N+]=CC=CC(F)(F)F 105.2, Br-Br in BrBr 46.0
  formed: C-Br in [N-]=[N+]=CBr 60.0, C-Br in FC(F)(F)C=CBr 80.2